Calculated bond strengths (gas phase, 298.15 K, ±1.8 kJ/mol)

CC(O)F

bond	radicals formed	bond dissociation enthalpy (kJ/mol)
C-F	C[CH]O + [F]	497.8
O-H	CC([O])F + [H]	442.3
C-O	C[CH]F + [OH]	436.0
C-H	[CH2]C(O)F + [H]	435.6
C-H	C[C](O)F + [H]	409.2
C-C	[CH3] + O[CH]F	389.8

CC(O)N(C)C

bond	radicals formed	bond dissociation enthalpy (kJ/mol)
O-H	CC([O])N(C)C + [H]	443.8
C-H	[CH2]C(O)N(C)C + [H]	427.7
C-H	C[C](O)N(C)C + [H]	392.6
C-O	C[CH]N(C)C + [OH]	387.5
C-H	[CH2]N(C)C(C)O + [H]	386.6
C-C	[CH3] + CN(C)[CH]O	357.3
C-N	C[CH]O + C[N]C	335.5
C-N	C[N]C(C)O + [CH3]	329.2

CC(O)OC(F)(F)F

bond	radicals formed	bond dissociation enthalpy (kJ/mol)
C-F	CC(O)O[C](F)F + [F]	534.8
O-H	CC([O])OC(F)(F)F + [H]	449.6
C-H	[CH2]C(O)OC(F)(F)F + [H]	437.6
C-O	CC([O])O + F[C](F)F	433.2
C-O	C[CH]O + [O]C(F)(F)F	429.0
C-O	C[CH]OC(F)(F)F + [OH]	422.6
C-H	C[C](O)OC(F)(F)F + [H]	409.3
C-C	[CH3] + O[CH]OC(F)(F)F	389.2

CC(O)P(C)C

bond	radicals formed	bond dissociation enthalpy (kJ/mol)
C-H	[CH2]C(O)P(C)C + [H]	420.8
C-H	[CH2]P(C)C(C)O + [H]	408.4
O-H	CC([O])P(C)C + [H]	401.8
C-H	C[C](O)P(C)C + [H]	375.7
C-O	C[CH]P(C)C + [OH]	374.2
C-C	[CH3] + CP(C)[CH]O	345.2
C-P	C[P]C(C)O + [CH3]	313.3
C-P	C[CH]O + C[P]C	279.8

CC(O)S

bond	radicals formed	bond dissociation enthalpy (kJ/mol)
O-H	CC([O])S + [H]	436.9
C-H	[CH2]C(O)S + [H]	425.0
C-H	C[C](O)S + [H]	385.2
C-O	C[CH]S + [OH]	382.0
S-H	CC(O)[S] + [H]	368.7
C-C	[CH3] + O[CH]S	355.7
C-S	C[CH]O + [SH]	304.1

CC(O)[SiH3]

bond	radicals formed	bond dissociation enthalpy (kJ/mol)
C-H	[CH2]C(O)[SiH3] + [H]	414.2
O-H	CC([O])[SiH3] + [H]	403.1
Si-H	CC(O)[SiH2] + [H]	385.9
C-H	C[C](O)[SiH3] + [H]	367.1
C-O	C[CH][SiH3] + [OH]	366.5
C-C	[CH3] + O[CH][SiH3]	335.8
C-Si	C[CH]O + [SiH3]	318.6

CC(O)c1ccccc1

bond	radicals formed	bond dissociation enthalpy (kJ/mol)
C-H	CC(O)c1cc[c]cc1 + [H]	472.2
C-H	CC(O)c1[c]cccc1 + [H]	471.0
C-H	CC(O)c1c[c]ccc1 + [H]	471.0
O-H	CC([O])c1ccccc1 + [H]	445.6
C-H	[CH2]C(O)c1ccccc1 + [H]	432.1
C-C	C[CH]O + [c]1ccccc1	414.6
C-H	C[C](O)c1ccccc1 + [H]	350.6
C-O	C[CH]c1ccccc1 + [OH]	350.1
C-C	[CH3] + O[CH]c1ccccc1	316.8

CCC(O)CC(C)(C)C

bond	radicals formed	bond dissociation enthalpy (kJ/mol)
O-H	CCC([O])CC(C)(C)C + [H]	437.7
C-H	[CH2]C(C)(C)CC(O)CC + [H]	428.0
C-H	[CH2]CC(O)CC(C)(C)C + [H]	420.1
C-H	C[CH]C(O)CC(C)(C)C + [H]	414.1
C-H	CCC(O)[CH]C(C)(C)C + [H]	411.7
C-O	CC[CH]CC(C)(C)C + [OH]	392.0
C-H	CC[C](O)CC(C)(C)C + [H]	389.0
C-C	[CH3] + [CH2]C(O)CC(C)(C)C	376.2
C-C	CCC(O)C[C](C)C + [CH3]	359.2
C-C	CC[CH]O + [CH2]C(C)(C)C	355.9
C-C	[CH2]C(O)CC + C[C](C)C	355.7
C-C	[CH2]C + CC(C)(C)C[CH]O	352.6